Conformers, computed (gas phase, atoms numbered as in the SMILES, hydrogens last, ±0.4 kJ/mol)

NC[C@@H](Cc1ccc(C(F)(F)F)cc1)N=O:

| conformer | shape | ΔE (kJ/mol) |
| --- | --- | --- |
| 1 | H17-N1-C2-C3 -65°; N1-C2-C3-C4 -52°; C2-C3-C4-C5 -62°; C3-C4-C5-C6 94°; C7-C8-C9-F10 -151° | 0.0 |
| 2 | H17-N1-C2-C3 63°; N1-C2-C3-C4 176°; C2-C3-C4-C5 -176°; C3-C4-C5-C6 -89°; C7-C8-C9-F10 -49° | 2.9 |
| 3 | H17-N1-C2-C3 61°; N1-C2-C3-C4 175°; C2-C3-C4-C5 -67°; C3-C4-C5-C6 -75°; C7-C8-C9-F10 128° | 4.1 |
| 4 | H17-N1-C2-C3 -174°; N1-C2-C3-C4 59°; C2-C3-C4-C5 56°; C3-C4-C5-C6 85°; C7-C8-C9-F10 -150° | 4.6 |
| 5 | H17-N1-C2-C3 -171°; N1-C2-C3-C4 178°; C2-C3-C4-C5 -176°; C3-C4-C5-C6 81°; C7-C8-C9-F10 150° | 5.5 |

NC[C@@H](Cc1ccccc1)N=O:

| conformer | shape | ΔE (kJ/mol) |
| --- | --- | --- |
| 1 | H13-N1-C2-C3 177°; N1-C2-C3-C4 -53°; C2-C3-C4-C5 -62°; C3-C4-C5-C6 -84°; C2-C3-N11-O12 141° | 0.0 |
| 2 | H13-N1-C2-C3 63°; N1-C2-C3-C4 176°; C2-C3-C4-C5 -176°; C3-C4-C5-C6 -91°; C2-C3-N11-O12 101° | 1.9 |
| 3 | H13-N1-C2-C3 -171°; N1-C2-C3-C4 -180°; C2-C3-C4-C5 -62°; C3-C4-C5-C6 103°; C2-C3-N11-O12 144° | 2.6 |
| 4 | H13-N1-C2-C3 70°; N1-C2-C3-C4 60°; C2-C3-C4-C5 56°; C3-C4-C5-C6 85°; C2-C3-N11-O12 -8° | 5.1 |
| 5 | H13-N1-C2-C3 -168°; N1-C2-C3-C4 67°; C2-C3-C4-C5 -171°; C3-C4-C5-C6 86°; C2-C3-N11-O12 116° | 5.9 |

NC[C@@H](N=O)C(N)=O:

| conformer | shape | ΔE (kJ/mol) |
| --- | --- | --- |
| 1 | H9-N1-C2-C3 52°; N1-C2-C3-N4 176°; C2-C3-N4-O5 -91°; C2-C3-C6-N7 -101°; C3-C6-N7-H14 180° | 0.0 |
| 2 | H9-N1-C2-C3 -81°; N1-C2-C3-N4 72°; C2-C3-N4-O5 -5°; C2-C3-C6-N7 -154°; C3-C6-N7-H14 -179° | 1.1 |
| 3 | H9-N1-C2-C3 -175°; N1-C2-C3-N4 -55°; C2-C3-N4-O5 -133°; C2-C3-C6-N7 -39°; C3-C6-N7-H14 5°; hydrogen bond N7-H···N1 2.00 Å | 1.7 |
| 4 | H9-N1-C2-C3 -63°; N1-C2-C3-N4 167°; C2-C3-N4-O5 -1°; C2-C3-C6-N7 -165°; C3-C6-N7-H14 14°; hydrogen bond N1-H···O8 2.28 Å | 5.7 |
| 5 | H9-N1-C2-C3 -57°; N1-C2-C3-N4 -66°; C2-C3-N4-O5 94°; C2-C3-C6-N7 -178°; C3-C6-N7-H14 18° | 9.1 |

15
NC[C@@H](N=O)C(N)=O conformer 1, 0.0 kJ/mol
N 1.9903 -0.7570 0.4793
C 1.1616 -0.1634 -0.5427
C -0.0449 0.6626 -0.0128
N -0.7006 1.2642 -1.1921
O -0.2702 2.3584 -1.4700
C -0.9966 -0.2531 0.7302
N -2.0928 -0.6473 0.0460
O -0.7277 -0.6383 1.8538
H 1.4227 -1.2866 1.1298
H 2.4445 -0.0358 1.0237
H 1.7679 0.5090 -1.1490
H 0.7796 -0.9464 -1.1985
H 0.3139 1.4482 0.6515
H -2.7439 -1.2574 0.5053
H -2.3036 -0.2572 -0.8543

15
NC[C@@H](N=O)C(N)=O conformer 2, 1.1 kJ/mol
N 0.0622 -0.0566 -2.3456
C -0.5729 0.2738 -1.0747
C 0.2058 -0.3256 0.0743
N 1.5185 0.3217 0.3656
O 1.8309 1.1891 -0.4117
C -0.6016 -0.3788 1.3764
N 0.1289 -0.3679 2.5136
O -1.8120 -0.4590 1.3559
H 0.8407 0.5635 -2.5186
H -0.5922 0.0679 -3.1045
H -1.5649 -0.1687 -1.0430
H -0.6894 1.3481 -0.8997
H 0.4827 -1.3583 -0.1639
H -0.3600 -0.4097 3.3888
H 1.1232 -0.2396 2.4872

15
NC[C@@H](N=O)C(N)=O conformer 3, 1.7 kJ/mol
N -1.6790 0.2209 -0.3249
C -0.8994 -0.6482 0.5587
C 0.5762 -0.6779 0.1673
N 0.6432 -1.0692 -1.2766
O 1.4611 -1.9246 -1.5025
C 1.3474 0.6419 0.3093
N 0.6692 1.7540 -0.0336
O 2.5026 0.6259 0.6863
H -2.6296 0.2924 0.0091
H -1.7114 -0.1712 -1.2567
H -1.2602 -1.6811 0.5694
H -0.9761 -0.2655 1.5757
H 1.1253 -1.4156 0.7487
H -0.3075 1.6813 -0.2864
H 1.1382 2.6369 0.0563

15
NC[C@@H](N=O)C(N)=O conformer 4, 5.7 kJ/mol
N 1.8240 1.2436 -0.5444
C 0.5311 0.7958 -1.0334
C -0.4171 0.2969 0.0483
N -1.8460 0.1108 -0.3669
O -2.0745 0.4087 -1.5111
C 0.0370 -1.0163 0.6950
N -0.9122 -1.6591 1.4139
O 1.1807 -1.4112 0.5900
H 1.7228 2.0428 0.0664
H 2.2593 0.4999 -0.0155
H 0.6907 0.0011 -1.7606
H 0.0485 1.6148 -1.5628
H -0.4921 1.0258 0.8638
H -1.8770 -1.3973 1.3197
H -0.6753 -2.5564 1.7974

NC[C@@H](N=O)c1ccc(N)cc1:

| conformer | shape | ΔE (kJ/mol) |
| --- | --- | --- |
| 1 | H13-N1-C2-C3 -62°; N1-C2-C3-N4 65°; C2-C3-N4-O5 -107°; C2-C3-C6-C7 121°; C8-C9-N10-H20 156° | 0.0 |
| 2 | H13-N1-C2-C3 -61°; N1-C2-C3-N4 -179°; C2-C3-N4-O5 -106°; C2-C3-C6-C7 120°; C8-C9-N10-H20 26° | 0.6 |
| 3 | H13-N1-C2-C3 -71°; N1-C2-C3-N4 65°; C2-C3-N4-O5 -126°; C2-C3-C6-C7 122°; C8-C9-N10-H20 156° | 2.0 |
| 4 | H13-N1-C2-C3 -58°; N1-C2-C3-N4 -67°; C2-C3-N4-O5 -109°; C2-C3-C6-C7 96°; C8-C9-N10-H20 26° | 4.1 |
| 5 | H13-N1-C2-C3 75°; N1-C2-C3-N4 67°; C2-C3-N4-O5 28°; C2-C3-C6-C7 -61°; C8-C9-N10-H20 -27° | 8.1 |